## Conformers, calculated (isolated molecules, atoms numbered as in the SMILES, hydrogens last, ±0.4 kJ/mol)

### C=C(C)/C=C\C(=O)OCc1ccc([N+](=O)[O-])cc1

{"conformer": "1", "shape": "C1-C2-C4-C5 -177°; C4-C5-C6-O7 56°; C5-C6-O8-C9 176°; C6-O8-C9-C10 -76°; O8-C9-C10-C11 -68°", "delta_e_kj_per_mol": 0.0}
{"conformer": "2", "shape": "C1-C2-C4-C5 174°; C4-C5-C6-O7 -49°; C5-C6-O8-C9 -177°; C6-O8-C9-C10 77°; O8-C9-C10-C11 -106°", "delta_e_kj_per_mol": 0.0}
{"conformer": "3", "shape": "C1-C2-C4-C5 -172°; C4-C5-C6-O7 42°; C5-C6-O8-C9 178°; C6-O8-C9-C10 -81°; O8-C9-C10-C11 -77°", "delta_e_kj_per_mol": 0.2}
{"conformer": "4", "shape": "C1-C2-C4-C5 171°; C4-C5-C6-O7 -36°; C5-C6-O8-C9 -180°; C6-O8-C9-C10 84°; O8-C9-C10-C11 81°", "delta_e_kj_per_mol": 0.4}
{"conformer": "5", "shape": "C1-C2-C4-C5 172°; C4-C5-C6-O7 -33°; C5-C6-O8-C9 176°; C6-O8-C9-C10 -85°; O8-C9-C10-C11 -83°", "delta_e_kj_per_mol": 1.9}

### O=C(N[C@H]1NCC[C@H]2[C@H](S)CCS[C@H]2N1)N[C@H]1Cc2ccccc21

{"conformer": "1", "shape": "O1-C2-N3-C4 -141°; C2-N3-C4-N5 -74°; C8-C9-S10-H34 -55°; O1-C2-N16-C17 20°; C2-N16-C17-C18 60°; hydrogen bond N16-H···N5 2.03 Å", "delta_e_kj_per_mol": 0.0}
{"conformer": "2", "shape": "O1-C2-N3-C4 12°; C2-N3-C4-N5 164°; C8-C9-S10-H34 172°; O1-C2-N16-C17 12°; C2-N16-C17-C18 71°", "delta_e_kj_per_mol": 2.9}
{"conformer": "3", "shape": "O1-C2-N3-C4 10°; C2-N3-C4-N5 69°; C8-C9-S10-H34 -55°; O1-C2-N16-C17 8°; C2-N16-C17-C18 79°", "delta_e_kj_per_mol": 6.6}
{"conformer": "4", "shape": "O1-C2-N3-C4 12°; C2-N3-C4-N5 166°; C8-C9-S10-H34 52°; O1-C2-N16-C17 164°; C2-N16-C17-C18 -49°; hydrogen bond N15-H···O1 2.28 Å", "delta_e_kj_per_mol": 7.0}
{"conformer": "5", "shape": "O1-C2-N3-C4 155°; C2-N3-C4-N5 74°; C8-C9-S10-H34 -61°; O1-C2-N16-C17 8°; C2-N16-C17-C18 82°; hydrogen bond N16-H···N5 2.08 Å", "delta_e_kj_per_mol": 9.8}

### O=C(N[C@H]1NCC[C@H]2[C@@H](S)CCS[C@H]2N1)N[C@H]1Cc2ccccc21

{"conformer": "1", "shape": "O1-C2-N3-C4 14°; C2-N3-C4-N5 162°; C8-C9-S10-H34 -68°; O1-C2-N16-C17 11°; C2-N16-C17-C18 76°", "delta_e_kj_per_mol": 0.0}
{"conformer": "2", "shape": "O1-C2-N3-C4 -155°; C2-N3-C4-N5 160°; C8-C9-S10-H34 -57°; O1-C2-N16-C17 -11°; C2-N16-C17-C18 -174°; C7 on C8 axial; S10 on C9 equatorial; N15 on C14 equatorial; hydrogen bond N16-H···N15 2.10 Å", "delta_e_kj_per_mol": 1.1}
{"conformer": "3", "shape": "O1-C2-N3-C4 10°; C2-N3-C4-N5 59°; C8-C9-S10-H34 71°; O1-C2-N16-C17 -171°; C2-N16-C17-C18 73°", "delta_e_kj_per_mol": 1.3}
{"conformer": "4", "shape": "O1-C2-N3-C4 11°; C2-N3-C4-N5 74°; C8-C9-S10-H34 81°; O1-C2-N16-C17 8°; C2-N16-C17-C18 82°; C7 on C8 axial; S10 on C9 equatorial; N15 on C14 equatorial", "delta_e_kj_per_mol": 5.0}
{"conformer": "5", "shape": "O1-C2-N3-C4 11°; C2-N3-C4-N5 62°; C8-C9-S10-H34 70°; O1-C2-N16-C17 164°; C2-N16-C17-C18 -49°; C7 on C8 axial; S10 on C9 equatorial; N15 on C14 equatorial", "delta_e_kj_per_mol": 15.2}

### O=C(N[C@H]1NCC[C@H]2[C@@H](S)CCS[C@@H]2N1)N[C@H]1Cc2ccccc21

{"conformer": "1", "shape": "O1-C2-N3-C4 15°; C2-N3-C4-N5 165°; C8-C9-S10-H34 -66°; O1-C2-N16-C17 11°; C2-N16-C17-C18 78°; C7 on C8 equatorial; S10 on C9 axial; N15 on C14 equatorial", "delta_e_kj_per_mol": 0.0}
{"conformer": "2", "shape": "O1-C2-N3-C4 7°; C2-N3-C4-N5 167°; C8-C9-S10-H34 -73°; O1-C2-N16-C17 14°; C2-N16-C17-C18 71°; C7 on C8 equatorial; S10 on C9 axial; N15 on C14 equatorial; hydrogen bond N15-H···O1 2.28 Å", "delta_e_kj_per_mol": 3.2}
{"conformer": "3", "shape": "O1-C2-N3-C4 5°; C2-N3-C4-N5 166°; C8-C9-S10-H34 -72°; O1-C2-N16-C17 12°; C2-N16-C17-C18 66°; C7 on C8 equatorial; S10 on C9 axial; N15 on C14 equatorial; hydrogen bond N15-H···O1 2.29 Å", "delta_e_kj_per_mol": 3.3}
{"conformer": "4", "shape": "O1-C2-N3-C4 10°; C2-N3-C4-N5 162°; C8-C9-S10-H34 67°; O1-C2-N16-C17 169°; C2-N16-C17-C18 86°; C7 on C8 equatorial; S10 on C9 axial; N15 on C14 equatorial", "delta_e_kj_per_mol": 8.1}
{"conformer": "5", "shape": "O1-C2-N3-C4 148°; C2-N3-C4-N5 -50°; C8-C9-S10-H34 74°; O1-C2-N16-C17 -11°; C2-N16-C17-C18 147°; C7 on C8 equatorial; S10 on C9 axial; N15 on C14 equatorial; hydrogen bond N16-H···N15 2.09 Å", "delta_e_kj_per_mol": 8.7}

### O=C(N[C@H]1NCC[C@H]2[C@@H](S)CCS[C@@H]2N1)N[C@@H]1Cc2ccccc21

{"conformer": "1", "shape": "O1-C2-N3-C4 -15°; C2-N3-C4-N5 74°; C8-C9-S10-H34 71°; O1-C2-N16-C17 -11°; C2-N16-C17-C18 -77°; C7 on C8 equatorial; S10 on C9 axial; N15 on C14 equatorial; hydrogen bond N5-H···O1 2.27 Å", "delta_e_kj_per_mol": 0.0}
{"conformer": "2", "shape": "O1-C2-N3-C4 161°; C2-N3-C4-N5 177°; C8-C9-S10-H34 71°; O1-C2-N16-C17 -14°; C2-N16-C17-C18 -77°; C7 on C8 equatorial; S10 on C9 axial; N15 on C14 equatorial", "delta_e_kj_per_mol": 0.9}
{"conformer": "3", "shape": "O1-C2-N3-C4 -9°; C2-N3-C4-N5 67°; C8-C9-S10-H34 170°; O1-C2-N16-C17 -12°; C2-N16-C17-C18 -72°; C7 on C8 equatorial; S10 on C9 axial; N15 on C14 equatorial; hydrogen bond N5-H···O1 2.20 Å", "delta_e_kj_per_mol": 2.2}
{"conformer": "4", "shape": "O1-C2-N3-C4 15°; C2-N3-C4-N5 167°; C8-C9-S10-H34 -63°; O1-C2-N16-C17 13°; C2-N16-C17-C18 -173°; C7 on C8 equatorial; S10 on C9 axial; N15 on C14 equatorial", "delta_e_kj_per_mol": 6.3}
{"conformer": "5", "shape": "O1-C2-N3-C4 172°; C2-N3-C4-N5 77°; C8-C9-S10-H34 74°; O1-C2-N16-C17 -11°; C2-N16-C17-C18 -75°; C7 on C8 equatorial; S10 on C9 axial; N15 on C14 equatorial", "delta_e_kj_per_mol": 15.6}

### COC(=O)CSC(=O)CB(O)O

{"conformer": "1", "shape": "C1-O2-C3-O4 -1°; O2-C3-C5-S6 -160°; C3-C5-S6-C7 66°; C5-S6-C7-O8 0°; S6-C7-C9-B10 -138°; hydrogen bond O12-H···O8 1.97 Å", "delta_e_kj_per_mol": 0.0}
{"conformer": "2", "shape": "C1-O2-C3-O4 -1°; O2-C3-C5-S6 -160°; C3-C5-S6-C7 66°; C5-S6-C7-O8 1°; S6-C7-C9-B10 -135°; hydrogen bond O12-H···O8 1.98 Å", "delta_e_kj_per_mol": 11.9}